Computed deprotonation enthalpies (isolated molecules, 298.15 K, ±2 kJ/mol):

O=[N+]([O-])N1CCC(O)C1

ion formed                 atom  deprotonation enthalpy (kJ/mol)
O=[N+]([O-])N1CCC([O-])C1  O     1495.4

O=[N+]([O-])N1CCC(S)C1

ion formed                 atom  deprotonation enthalpy (kJ/mol)
O=[N+]([O-])N1CCC([S-])C1  S     1411.1